Acidities of C#CCC1CCC(c2ccc(N)cc2)CC1 (computed, gas phase, 298.15 K, ±3 kJ/mol)

ion formed: atom | deprotonation enthalpy (kJ/mol)
C#CCC1CCC(c2ccc([NH-])cc2)CC1: N | 1532
[C-]#CCC1CCC(c2ccc(N)cc2)CC1: C | 1585